Deprotonation enthalpies, calculated (gas phase, 298.15 K, machine-learned potential, ±0.02 eV)

CSC1CC(=O)N(S)C1:

ion formed            atom  deprotonation enthalpy (eV)
CSC1CC(=O)N([S-])C1   S     14.558
CSC1[CH-]C(=O)N(S)C1  C     15.488

NCC(O)(O)c1ccc(Cl)cc1:

ion formed                 atom  deprotonation enthalpy (eV)
NCC([O-])(O)c1ccc(Cl)cc1   O     15.241
[NH-]CC(O)(O)c1ccc(Cl)cc1  N     16.190

NCCOC(=O)NCC=O:

ion formed          atom  deprotonation enthalpy (eV)
NCCOC(=O)[N-]CC=O   N     15.151
NCCOC(=O)N[CH-]C=O  C     15.191
[NH-]CCOC(=O)NCC=O  N     16.888

COC(C)CCC#N:

ion formed       atom  deprotonation enthalpy (eV)
COC(C)C[CH-]C#N  C     16.159

N#Cc1c(C=O)c(Cc2nc[nH]n2)c2nnsc2c1N:

ion formed                               atom  deprotonation enthalpy (eV)
N#Cc1c(C=O)c(Cc2nc[nH]n2)c2nnsc2c1[NH-]  N     14.381
N#Cc1c(C=O)c(Cc2nc[n-]n2)c2nnsc2c1N      N     14.394